## Computed bond lengths and angles of COC(=O)[C@@H]1CC[C@@H](Oc2ccccc2)C1=O (gas phase, atoms numbered as in the SMILES, hydrogens last)

bond: length (Å)
- C1-O2: 1.434
- O2-C3: 1.335
- C3=O4: 1.206
- C3-C5: 1.506
- C5-C6: 1.532
- C6-C7: 1.532
- C7-C8: 1.519
- C8-O9: 1.402
- O9-C10: 1.370
- C10:C11: 1.393
- C11:C12: 1.386
- C12:C13: 1.393
- C13:C14: 1.387
- C14:C15: 1.393
- C8-C16: 1.530
- C16=O17: 1.201
- C16-C5: 1.539
- C15:C10: 1.390

angle: value (degrees)
- C1-O2-C3: 114.4
- O2-C3-O4: 124.2
- O2-C3-C5: 111.8
- O4-C3-C5: 124.0
- C3-C5-C6: 114.4
- C3-C5-C16: 109.2
- C6-C5-C16: 104.1
- C5-C6-C7: 104.6
- C6-C7-C8: 102.8
- C7-C8-O9: 111.7
- C7-C8-C16: 102.9
- O9-C8-C16: 113.9
- C8-O9-C10: 118.5
- O9-C10-C11: 115.3